Tautomeric equilibria, calculated (gas phase, 298.15 K, from a machine-learned potential, ±0.6 kcal/mol)

tautomer A: tautomer B; ΔH (A to B) (kcal/mol); ΔG (A to B) (kcal/mol); B at equilibrium (%)
C=C(O)N=c1cnc(C(=O)O)c[nH]1: CC(=O)Nc1cnc(C(=O)O)cn1; -31.7; -32.6; >99
C=C(O)N=C1C=NC(C(=O)O)C=N1: CC(=O)Nc1cnc(C(=O)O)cn1; -48.3; -49.4; >99
C=C(O)N=C1C=NC(=C(O)O)C=N1: CC(=O)Nc1cnc(C(=O)O)cn1; -49.6; -50.8; >99
CC(=O)N=C1C=NC(C(=O)O)C=N1: CC(=O)Nc1cnc(C(=O)O)cn1; -36.4; -36.3; >99